**Heats of reaction, calculated (isolated molecules, 298.15 K, ±3 kJ/mol)**

| reaction | ΔH (kJ/mol) |
| --- | --- |
| O=C(F)CS + ClCl ⇌ O=C(F)C(S)Cl + Cl | -98.4 |
| O=C(F)Cc1ccc(C(F)(F)F)cc1 + C ⇌ Cc1ccc(CC(=O)F)cc1 + FC(F)F | 21.0 |